**Conformers (calculated, gas phase, atoms numbered as in the SMILES, hydrogens last, ±0.1 kcal/mol)**

CC#CCC(=N)Cl:

| conformer | shape | energy above the lowest (kcal/mol) |
| --- | --- | --- |
| 1 | C3-C4-C5-N6 120° | 0.00 |
| 2 | C3-C4-C5-N6 0° | 0.28 |

CC(=O)CC(=O)O/N=C/c1ccc(N)cc1:

| conformer | shape | energy above the lowest (kcal/mol) |
| --- | --- | --- |
| 1 | C1-C2-C4-C5 35°; C2-C4-C5-O6 -118°; C4-C5-O7-N8 -5°; C5-O7-N8-C9 175°; N8-C9-C10-C11 178° | 0.00 |
| 2 | C1-C2-C4-C5 73°; C2-C4-C5-O6 -2°; C4-C5-O7-N8 2°; C5-O7-N8-C9 -176°; N8-C9-C10-C11 -178° | 1.49 |
| 3 | C1-C2-C4-C5 -65°; C2-C4-C5-O6 0°; C4-C5-O7-N8 -180°; C5-O7-N8-C9 -177°; N8-C9-C10-C11 0° | 1.57 |
| 4 | C1-C2-C4-C5 54°; C2-C4-C5-O6 22°; C4-C5-O7-N8 -174°; C5-O7-N8-C9 -172°; N8-C9-C10-C11 1° | 1.70 |

FCCCCC(F)(F)F:

| conformer | shape | energy above the lowest (kcal/mol) |
| --- | --- | --- |
| 1 | F1-C2-C3-C4 -63°; C2-C3-C4-C5 179°; C3-C4-C5-C6 179°; C4-C5-C6-F7 -60° | 0.00 |
| 2 | F1-C2-C3-C4 -70°; C2-C3-C4-C5 66°; C3-C4-C5-C6 174°; C4-C5-C6-F7 -61° | 0.42 |
| 3 | F1-C2-C3-C4 -55°; C2-C3-C4-C5 -55°; C3-C4-C5-C6 -63°; C4-C5-C6-F7 69° | 0.56 |
| 4 | F1-C2-C3-C4 -177°; C2-C3-C4-C5 -67°; C3-C4-C5-C6 -176°; C4-C5-C6-F7 60° | 1.21 |
| 5 | F1-C2-C3-C4 -67°; C2-C3-C4-C5 72°; C3-C4-C5-C6 72°; C4-C5-C6-F7 54° | 1.55 |

[SiH3]CCC1CCC1:

| conformer | shape | energy above the lowest (kcal/mol) |
| --- | --- | --- |
| 1 | Si1-C2-C3-C4 179°; C2-C3-C4-C5 -172° | 0.00 |
| 2 | Si1-C2-C3-C4 -61°; C2-C3-C4-C5 -63° | 0.45 |
| 3 | Si1-C2-C3-C4 -180°; C2-C3-C4-C5 -74° | 0.76 |
| 4 | Si1-C2-C3-C4 65°; C2-C3-C4-C5 177° | 1.07 |
| 5 | Si1-C2-C3-C4 70°; C2-C3-C4-C5 74° | 1.49 |

C(=N/[C@@H](Cn1cnnn1)C1CC1)/[C@@H]1CCC[C@@H]2CC[C@H]2N1:

| conformer | shape | energy above the lowest (kcal/mol) |
| --- | --- | --- |
| 1 | C1-N2-C3-C4 109°; N2-C3-C4-N5 -65°; C3-C4-N5-C6 87°; N2-C3-C10-C11 157°; N2-C1-C13-C14 -156° | 0.00 |
| 2 | C1-N2-C3-C4 111°; N2-C3-C4-N5 -64°; C3-C4-N5-C6 100°; N2-C3-C10-C11 -37°; N2-C1-C13-C14 -128° | 0.71 |
| 3 | C1-N2-C3-C4 101°; N2-C3-C4-N5 -75°; C3-C4-N5-C6 -85°; N2-C3-C10-C11 31°; N2-C1-C13-C14 -158° | 3.06 |
| 4 | C1-N2-C3-C4 143°; N2-C3-C4-N5 -64°; C3-C4-N5-C6 79°; N2-C3-C10-C11 35°; N2-C1-C13-C14 -41° | 5.26 |
| 5 | C1-N2-C3-C4 140°; N2-C3-C4-N5 -180°; C3-C4-N5-C6 -104°; N2-C3-C10-C11 -37°; N2-C1-C13-C14 -94° | 6.14 |

C(=N/[C@@H](Cn1cnnn1)C1CC1)/[C@@H]1CCC[C@H]2CC[C@@H]2N1:

| conformer | shape | energy above the lowest (kcal/mol) |
| --- | --- | --- |
| 1 | C1-N2-C3-C4 135°; N2-C3-C4-N5 -64°; C3-C4-N5-C6 86°; N2-C3-C10-C11 40°; N2-C1-C13-C14 -87° | 0.00 |
| 2 | C1-N2-C3-C4 119°; N2-C3-C4-N5 -67°; C3-C4-N5-C6 79°; N2-C3-C10-C11 165°; N2-C1-C13-C14 80° | 0.64 |
| 3 | C1-N2-C3-C4 109°; N2-C3-C4-N5 -71°; C3-C4-N5-C6 79°; N2-C3-C10-C11 93°; N2-C1-C13-C14 114° | 1.92 |
| 4 | C1-N2-C3-C4 114°; N2-C3-C4-N5 -70°; C3-C4-N5-C6 78°; N2-C3-C10-C11 31°; N2-C1-C13-C14 98° | 2.00 |